Geometry, calculated (gas phase, Å, at the energy minimum)

26
C6H13O6P
H 2.3507 -0.6151 -2.6695
H -2.1885 -0.6161 -0.9545
P 0.9949 0.7650 -0.6403
C 0.2294 3.1941 -0.0869
H -0.6876 -1.4899 -0.5946
H 0.8230 -0.0525 -3.4008
H 0.5654 3.9904 0.5664
O -0.5153 0.5239 -1.0731
H 0.9696 -1.8783 0.9431
O -1.3796 0.7955 1.4983
H 0.3545 3.4886 -1.1265
C -1.2201 -0.5493 -0.4578
H -0.5579 -2.9133 3.0470
O 1.5873 -0.3966 0.0186
C 1.8025 0.2498 -3.0355
O 1.0576 2.0605 0.2114
H 2.3587 0.7367 -3.8280
H -2.1888 -2.3213 1.2637
H -2.3218 -1.2712 2.7007
O 1.6569 1.2187 -1.9885
C -1.6972 -1.5445 1.8514
O 0.4544 -2.6039 1.3281
C -1.4519 -0.3156 1.0243
C -0.3527 -2.0926 2.3616
H 0.1620 -1.3051 2.9173
H -0.8054 2.9424 0.1242
SMILES: COP(=O)(OC)OCC(=O)CCO

26
C8H8ClN5O3S
O 2.6029 -0.1984 -2.6232
C 0.4101 0.7535 -1.1521
H 3.1504 -0.2214 -3.4109
N 2.5653 1.2070 -2.3177
S 0.0135 0.5715 2.9759
H 3.0078 1.2684 -1.4060
H -1.8028 -0.6168 3.4154
O 0.2741 1.9546 3.1786
C 0.5283 1.0140 0.2498
C -1.7819 -2.2455 -0.9516
H -0.4412 -0.5270 -2.6218
N -1.5635 -1.6421 1.6403
H 0.6869 1.4524 -3.1424
N -1.4298 0.2980 3.6436
N -2.2473 -2.6655 1.2585
Cl 1.6209 2.2739 0.6891
C -0.3587 -0.2997 -1.5674
C 1.1616 1.5739 -2.1709
H 1.1425 2.6301 -1.9094
O 0.9066 -0.4441 3.4110
N -2.3710 -2.9968 -0.0546
C -0.1546 0.2796 1.2017
H -2.0696 1.0699 3.5322
H -1.9099 -2.5474 -1.9842
C -1.0161 -1.1110 -0.6250
C -0.9246 -0.8309 0.7413
SMILES: NS(=O)(=O)c1c(Cl)c(CNO)cc2cnnnc12

29
C9H16O2S2
C -1.6313 -2.5606 0.9094
H 3.0608 1.4796 2.4266
H -3.7223 1.4143 0.3829
C -2.7238 1.0055 0.3229
H -0.1684 1.9362 -0.6839
H -2.5400 -2.0126 1.1503
O 0.2460 2.2132 2.0694
H 3.2430 0.8165 0.7781
C 2.0982 0.0495 -2.0329
H 2.8261 0.0957 -2.8302
H -1.7826 -3.6273 1.0525
H -3.1857 -0.1670 -1.3440
H -0.7691 -0.3563 -1.8772
C 0.0340 -0.0566 0.0926
C -2.4200 0.1258 -0.6333
C 0.6354 1.2578 -0.3772
H -2.0015 1.3575 1.0490
H 2.0182 2.1285 -1.8386
S 1.3180 2.2078 1.0393
S -1.2390 -2.3385 -0.8272
H 0.8016 -0.8314 0.1213
C -1.0799 -0.5084 -0.8377
O 0.1404 -2.8596 -1.0179
H -0.7929 -2.2199 1.5124
C 2.5451 1.0192 1.5881
C 1.6469 1.1753 -1.4768
H -0.3531 0.0776 1.1037
H 2.0431 0.1111 1.9135
H 1.7530 -0.9329 -1.7350
SMILES: C=C[C@@H](C[C@H](C=C)[S@](C)=O)[S@](C)=O

29
C9H16O2S2
O -2.4555 0.4595 -0.3751
H -0.3365 -1.0720 -3.6402
C 1.1924 -2.1180 -2.6784
C 0.7876 -0.3123 -0.4052
C -0.1528 3.0472 0.1022
H 0.1416 4.0466 -0.1848
C 0.2368 -1.1898 -2.7278
O 0.7935 -1.2350 2.4476
H 1.7994 -0.0916 -0.7587
H 1.7934 -2.2814 -1.7952
H 0.8129 -1.3120 0.0292
C -0.1490 -0.2783 -1.6028
H 1.8146 2.3150 0.1985
H -0.6673 0.6204 0.8977
H -1.1912 -1.7911 0.7411
C 0.7573 2.0966 0.3182
H -1.1425 -2.8255 -0.7273
S -1.9254 -0.6336 -1.2352
H 0.4732 2.2452 3.0849
C 0.3987 0.6938 0.6807
H -2.7024 -2.4325 0.0399
S 1.2467 0.1631 2.2102
H -1.2095 2.8296 0.1882
C 0.3049 1.1986 3.3295
H 0.6583 0.9801 4.3336
H -0.7472 0.9366 3.2311
C -1.7021 -2.0684 -0.1798
H -0.2318 0.7450 -1.9830
H 1.4018 -2.7361 -3.5390
SMILES: C=C[C@H](C[C@H](C=C)[S@@](C)=O)[S@@](C)=O